Enthalpies of isomers (calculated, gas phase, 298.15 K, from a machine-learned potential, ±1.1 kJ/mol)

C6H8F2O2:

isomer: enthalpy above the lowest of these (kJ/mol)
CC(=O)[C@@H](O)/C=C/C(F)F: 0
CC(=O)[C@@H](O)/C=C\C(F)F: 10

C6H6F3N3O2S:

CSc1cnc(OC(F)(F)F)n1/C=N\O: 2
CSc1cnc(OC(F)(F)F)n1/C=N/O: 0

C12H11F3O3:

COC(=O)[C@@H](O)/C=C/c1ccc(C(F)(F)F)cc1: 0
COC(=O)[C@@H](O)/C=C\c1ccc(C(F)(F)F)cc1: 10

C10H19N7O2S:

CN[C@@H]1CC[C@H](S(=O)(=O)c2ccnnn2)[C@H](NN)CN1: 9
CN[C@@H]1CC[C@H](S(=O)(=O)c2ccnnn2)[C@@H](NN)CN1: 7
CN[C@@H]1CC[C@@H](S(=O)(=O)c2ccnnn2)[C@H](NN)CN1: 0
CN[C@@H]1CC[C@@H](S(=O)(=O)c2ccnnn2)[C@@H](NN)CN1: 5